# Conformers (computed, gas phase, atoms numbered as in the SMILES, hydrogens last, ±0.004 eV)

## CCO[C@@H]1[C@H](CCc2ncc(CCO)o2)CCCN1C=O

| conformer | shape | ΔE (eV) |
| --- | --- | --- |
| 1 | C1-C2-O3-C4 175°; C2-O3-C4-C5 -169°; C4-C5-C6-C7 56°; C5-C6-C7-C8 55°; C6-C7-C8-N9 73° | 0.000 |
| 2 | C1-C2-O3-C4 176°; C2-O3-C4-C5 -171°; C4-C5-C6-C7 162°; C5-C6-C7-C8 68°; C6-C7-C8-N9 -126° | 0.129 |
| 3 | C1-C2-O3-C4 -99°; C2-O3-C4-C5 -170°; C4-C5-C6-C7 170°; C5-C6-C7-C8 -53°; C6-C7-C8-N9 -76° | 0.150 |
| 4 | C1-C2-O3-C4 72°; C2-O3-C4-C5 -170°; C4-C5-C6-C7 56°; C5-C6-C7-C8 178°; C6-C7-C8-N9 107° | 0.169 |
| 5 | C1-C2-O3-C4 -67°; C2-O3-C4-C5 -138°; C4-C5-C6-C7 90°; C5-C6-C7-C8 -54°; C6-C7-C8-N9 104° | 0.179 |

## O=[N+]([O-])Cc1cocc1NO

| conformer | shape | ΔE (eV) |
| --- | --- | --- |
| 1 | O1-N2-C4-C5 -120°; N2-C4-C5-C6 106°; C8-C9-N10-O11 -11°; C9-N10-O11-H17 122°; hydrogen bond N10-H···O3 2.22 Å | 0.000 |
| 2 | O1-N2-C4-C5 100°; N2-C4-C5-C6 102°; C8-C9-N10-O11 -98°; C9-N10-O11-H17 -106°; hydrogen bond O11-H···O1 2.15 Å | 0.060 |
| 3 | O1-N2-C4-C5 84°; N2-C4-C5-C6 -120°; C8-C9-N10-O11 -28°; C9-N10-O11-H17 126° | 0.138 |
| 4 | O1-N2-C4-C5 -90°; N2-C4-C5-C6 -118°; C8-C9-N10-O11 -30°; C9-N10-O11-H17 125° | 0.139 |

## OCCn1cnnc1O

| conformer | shape | ΔE (eV) |
| --- | --- | --- |
| 1 | H10-O1-C2-C3 73°; O1-C2-C3-N4 -63°; C2-C3-N4-C5 94°; N7-C8-O9-H16 2° | 0.000 |
| 2 | H10-O1-C2-C3 166°; O1-C2-C3-N4 -67°; C2-C3-N4-C5 82°; N7-C8-O9-H16 1° | 0.018 |
| 3 | H10-O1-C2-C3 174°; O1-C2-C3-N4 178°; C2-C3-N4-C5 -99°; N7-C8-O9-H16 -2° | 0.063 |
| 4 | H10-O1-C2-C3 -81°; O1-C2-C3-N4 -64°; C2-C3-N4-C5 76°; N7-C8-O9-H16 1° | 0.074 |
| 5 | H10-O1-C2-C3 77°; O1-C2-C3-N4 178°; C2-C3-N4-C5 99°; N7-C8-O9-H16 1° | 0.089 |

## C#C[C@@H]1CCC[C@@H](C)[C@@H]1Cl

| conformer | shape | ΔE (eV) |
| --- | --- | --- |
| 1 | C2 on C3 axial; C8 on C7 equatorial; Cl10 on C9 equatorial | 0.000 |
| 2 | C2 on C3 equatorial; C8 on C7 axial; Cl10 on C9 axial | 0.073 |
| 3 | differs in other angles | 0.269 |
| 4 | differs in other angles | 0.269 |

## C#C[C@@H]1CCC[C@@H](C)[C@H]1Cl

| conformer | shape | ΔE (eV) |
| --- | --- | --- |
| 1 | C2 on C3 axial; C8 on C7 equatorial; Cl10 on C9 axial | 0.000 |
| 2 | C2 on C3 equatorial; C8 on C7 axial; Cl10 on C9 equatorial | 0.106 |
| 3 | differs in other angles | 0.260 |
| 4 | differs in other angles | 0.304 |

## C#C[C@@H]1CCC[C@H](C)[C@@H]1Cl

| conformer | shape | ΔE (eV) |
| --- | --- | --- |
| 1 | C2 on C3 equatorial; C8 on C7 equatorial; Cl10 on C9 axial | 0.000 |
| 2 | differs in other angles | 0.316 |